# Heats of reaction, computed (gas phase, 298.15 K, from a machine-learned potential, ±0.03 eV)

reaction: type | heat of reaction (eV)
- CC#CC(O)CC=O + chlorine, ClCl ⇌ CC#CC(O)C(Cl)C=O + hydrogen chloride, Cl: chlorination of a saturated carbon | -1.157